Electron affinities of radicals (calculated, gas phase, 298.15 K, ±1.9 kJ/mol)

radical: anion, electron affinity (kJ/mol)
[CH2]C(=O)OCC(=S)OC: [CH2-]C(=O)OCC(=S)OC, 196.3
COC(=S)C[S]: COC(=S)C[S-], 235.0
COCC(=S)[CH]C#N: COCC(=S)[CH-]C#N, 302.4